# Vibrations (calculated, gas phase, harmonic)

## O=Cc1ncccc1[C@@H](F)[C@H](O)NC(=O)c1cnncn1, C12H10FN5O3

Vibrational wavenumbers, cm⁻¹: 22, 31, 42, 58, 74, 89, 106, 122, 167, 182, 200, 211, 228, 255, 290, 292, 344, 360, 400, 430, 453, 474, 482, 500, 530, 581, 585, 640, 664, 677, 718, 752, 756, 774, 810, 826, 849, 878, 911, 937, 950, 976, 991, 1002, 1010, 1030, 1057, 1065, 1081, 1108, 1128, 1137, 1153, 1186, 1194, 1247, 1256, 1259, 1294, 1315, 1315, 1323, 1352, 1365, 1395, 1413, 1450, 1473, 1475, 1495, 1550, 1568, 1609, 1616, 1636, 1737, 1752, 2996, 3093, 3128, 3183, 3208, 3214, 3226, 3228, 3597, 3787
Zero-point energy: 588 kJ/mol
Entropy at 298.15 K (vibrations below 60 cm^-1 counted as 60): 576.5 J/(mol K)
Rotational constants (GHz): 0.884, 0.134, 0.130

## O=Cc1ncccc1[C@@H](O)c1cccnc1, C12H10N2O2

Vibrational wavenumbers, cm⁻¹: 35, 52, 68, 104, 140, 203, 215, 241, 260, 294, 349, 402, 420, 435, 477, 507, 562, 589, 613, 638, 675, 677, 728, 766, 782, 824, 835, 862, 902, 950, 974, 981, 1010, 1011, 1030, 1043, 1058, 1079, 1089, 1126, 1136, 1183, 1208, 1234, 1245, 1250, 1281, 1292, 1312, 1339, 1369, 1399, 1430, 1454, 1477, 1488, 1517, 1611, 1624, 1628, 1643, 1745, 3006, 3024, 3147, 3176, 3184, 3199, 3202, 3213, 3219, 3743
Zero-point energy: 526 kJ/mol
Entropy at 298.15 K (vibrations below 60 cm^-1 counted as 60): 473.5 J/(mol K)
Rotational constants (GHz): 0.988, 0.368, 0.305